Geometry and vibrations (computed, isolated molecules, Å, at the energy minimum)

COC(=O)[C@@H]1[C@@H]2C[C@@H](OC)[C@@](F)([Si](C)(C)[C@H](SC)[N+](=O)[O-])C[C@@H]21, C14H24FNO5SSi:

47
COC(=O)[C@@H]1[C@@H]2C[C@@H](OC)[C@@](F)([Si](C)(C)[C@H](SC)[N+](=O)[O-])C[C@@H]21 C14H24FNO5SSi
C -5.9135 -0.0856 -1.0759
O -4.8758 0.8890 -0.9287
C -3.6455 0.3713 -0.7696
O -3.4335 -0.8192 -0.7469
C -2.6432 1.4432 -0.6362
C -1.1978 1.2358 -1.0399
C -0.6287 -0.0648 -1.5691
C -0.4374 -1.2103 -0.5693
O 0.6804 -1.9545 -1.0463
C 0.5820 -3.3507 -0.8226
C -0.2256 -0.7418 0.8623
F -0.3542 -1.9070 1.6897
Si 1.5586 -0.2046 1.3422
C 2.6202 -1.7164 1.5563
C 1.4844 0.7759 2.9197
C 2.4558 0.8046 -0.0260
S 4.0910 1.2510 0.5643
C 4.8999 1.6624 -0.9948
N 1.7591 2.0602 -0.4637
O 1.2502 2.7666 0.3932
O 1.7646 2.3147 -1.6626
C -1.3727 0.1599 1.3013
C -1.5325 1.3706 0.4084
H -5.7246 -0.7110 -1.9445
H -5.9710 -0.7146 -0.1912
H -6.8281 0.4819 -1.2032
H -3.0434 2.4289 -0.8151
H -0.7745 2.1132 -1.5083
H 0.3606 0.1635 -1.9671
H -1.2142 -0.4424 -2.4070
H -1.3240 -1.8472 -0.5591
H 0.6114 -3.5958 0.2389
H -0.3427 -3.7433 -1.2518
H 1.4302 -3.8076 -1.3262
H 3.5689 -1.4471 2.0200
H 2.1107 -2.4356 2.1966
H 2.8266 -2.1933 0.5992
H 2.4905 1.0370 3.2511
H 1.0177 0.1755 3.7027
H 0.9214 1.6994 2.7983
H 2.5487 0.2012 -0.9286
H 4.3812 2.4750 -1.4968
H 4.9476 0.7899 -1.6419
H 5.9080 1.9809 -0.7397
H -2.2676 -0.4634 1.2945
H -1.2119 0.4812 2.3294
H -1.3074 2.3233 0.8642

Harmonic vibrations (cm^-1): 30, 33, 42, 49, 63, 80, 86, 94, 97, 108, 117, 136, 147, 157, 159, 164, 173, 175, 176, 190, 202, 204, 214, 229, 242, 254, 257, 267, 305, 323, 350, 358, 382, 407, 427, 464, 475, 504, 566, 572, 662, 677, 697, 704, 712, 728, 736, 754, 756, 778, 807, 815, 823, 834, 849, 869, 878, 885, 924, 929, 982, 983, 987, 996, 1006, 1025, 1042, 1054, 1089, 1126, 1142, 1145, 1148, 1158, 1186, 1188, 1189, 1210, 1220, 1234, 1259, 1270, 1275, 1286, 1292, 1306, 1334, 1348, 1359, 1365, 1384, 1397, 1406, 1424, 1457, 1458, 1460, 1466, 1472, 1474, 1482, 1487, 1488, 1496, 1497, 1499, 1502, 1509, 1523, 1589, 1775, 3020, 3032, 3041, 3048, 3059, 3060, 3064, 3064, 3094, 3094, 3102, 3107, 3111, 3129, 3134, 3135, 3136, 3145, 3146, 3150, 3172, 3178, 3185, 3203
Zero-point energy: 994 kJ/mol
Entropy at 298.15 K (vibrations below 60 cm^-1 counted as 60): 739.3 J/(mol K)
Rotational constants (GHz): 0.386, 0.154, 0.136

COC(=O)[C@@H]1[C@@H]2C[C@H](OC)[C@@](F)([Si](C)(C)[C@H](SC)[N+](=O)[O-])C[C@H]21, C14H24FNO5SSi:

47
COC(=O)[C@@H]1[C@@H]2C[C@H](OC)[C@@](F)([Si](C)(C)[C@H](SC)[N+](=O)[O-])C[C@H]21 C14H24FNO5SSi
C 4.5386 1.5868 -3.5195
O 3.5148 0.8824 -2.8088
C 3.6898 -0.4507 -2.7674
O 4.6153 -1.0129 -3.2959
C 2.6150 -1.1478 -2.0161
C 1.1718 -0.6758 -1.9554
C 0.3282 0.5566 -2.1379
C -0.5411 0.4525 -0.8513
O -1.5560 1.4373 -0.7419
C -1.1627 2.7789 -0.9836
C 0.2204 0.2904 0.4969
F 0.9264 1.5106 0.7551
Si -0.9669 0.1774 1.9938
C -1.8246 1.7835 2.3483
C -0.0168 -0.4269 3.4715
C -2.3255 -1.1179 1.5650
S -3.4013 -1.3274 2.9652
C -4.6578 -2.3901 2.2293
N -1.6857 -2.4161 1.1342
O -1.2285 -3.1587 1.9834
O -1.6270 -2.6180 -0.0751
C 1.3210 -0.8126 0.4895
C 2.0591 -0.4800 -0.7763
H 4.5683 1.2643 -4.5568
H 5.5078 1.4050 -3.0631
H 4.2717 2.6350 -3.4503
H 2.7232 -2.2210 -2.0661
H 0.5486 -1.5585 -1.8413
H -0.3352 0.5509 -3.0047
H 0.9391 1.4566 -2.1588
H -1.0985 -0.4816 -0.9575
H -0.8900 2.9280 -2.0295
H -0.3331 3.0823 -0.3471
H -2.0325 3.3908 -0.7596
H -1.0965 2.5954 2.3269
H -2.5927 1.9916 1.6067
H -2.2835 1.7579 3.3366
H 0.3850 -1.4277 3.3181
H 0.8104 0.2528 3.6834
H -0.6635 -0.4578 4.3490
H -2.8788 -0.7859 0.6869
H -4.2266 -3.3485 1.9479
H -5.1104 -1.9079 1.3660
H -5.4163 -2.5529 2.9910
H 1.9049 -0.7232 1.4062
H 0.8702 -1.8061 0.4575
H 2.4220 0.5394 -0.7446

Harmonic vibrations (cm^-1): 14, 33, 36, 41, 58, 60, 63, 83, 91, 111, 119, 125, 141, 153, 157, 159, 170, 173, 176, 186, 191, 208, 221, 222, 228, 246, 276, 286, 293, 304, 342, 365, 375, 387, 425, 442, 481, 517, 559, 605, 618, 671, 679, 694, 702, 715, 730, 757, 777, 790, 812, 817, 825, 835, 857, 878, 889, 899, 910, 936, 953, 961, 978, 986, 997, 1028, 1045, 1061, 1081, 1126, 1129, 1144, 1155, 1160, 1183, 1186, 1186, 1208, 1220, 1236, 1258, 1265, 1278, 1286, 1288, 1297, 1311, 1320, 1357, 1369, 1372, 1383, 1415, 1446, 1453, 1456, 1463, 1470, 1475, 1480, 1480, 1482, 1487, 1496, 1501, 1504, 1509, 1511, 1524, 1595, 1790, 3032, 3032, 3039, 3044, 3048, 3049, 3056, 3066, 3092, 3100, 3104, 3107, 3114, 3121, 3128, 3129, 3137, 3140, 3142, 3149, 3150, 3161, 3178, 3198
Zero-point energy: 992 kJ/mol
Entropy at 298.15 K (vibrations below 60 cm^-1 counted as 60): 750.2 J/(mol K)
Rotational constants (GHz): 0.439, 0.126, 0.115

COC(=O)[C@@H]1[C@@H]2CC[C@@H](N)N[C@H]2C[C@@](NO)(SC)[C@@H]1/C=N\O, C13H24N4O4S:

46
COC(=O)[C@@H]1[C@@H]2CC[C@@H](N)N[C@H]2C[C@@](NO)(SC)[C@@H]1/C=N\O C13H24N4O4S
C 4.0110 1.6627 -0.2228
O 2.7561 1.5004 -0.8971
C 1.7386 1.1606 -0.1030
O 1.8358 1.1003 1.1020
C 0.4988 0.8569 -0.9170
C -0.8202 1.0518 -0.1658
C -0.9785 2.4298 0.4661
C -2.3458 2.5547 1.1288
C -2.5913 1.4229 2.1118
N -3.9072 1.5537 2.6946
N -2.4286 0.1480 1.4008
C -1.0753 -0.0342 0.8750
C -0.9703 -1.4288 0.2651
C 0.3614 -1.6754 -0.4521
N 1.3696 -1.7846 0.6018
O 2.6941 -1.7049 0.0585
S 0.3302 -3.2472 -1.3886
C -0.1477 -4.4000 -0.0889
C 0.5319 -0.5710 -1.5237
C 1.6627 -0.7604 -2.4966
N 1.6720 -0.3105 -3.6915
O 0.4931 0.4052 -3.9832
H 3.9412 2.4524 0.5201
H 4.2871 0.7301 0.2627
H 4.7223 1.9231 -0.9977
H 0.5201 1.5391 -1.7680
H -1.6089 0.9354 -0.9192
H -0.8534 3.2058 -0.2924
H -0.1961 2.5763 1.2139
H -2.4393 3.5015 1.6589
H -3.1339 2.5160 0.3716
H -1.8634 1.5083 2.9319
H -4.6048 1.3694 1.9834
H -4.0453 0.8746 3.4315
H -2.6353 -0.6080 2.0454
H -0.3315 0.0825 1.6755
H -1.1018 -2.1789 1.0477
H -1.7791 -1.5535 -0.4567
H 1.3277 -0.9564 1.1872
H 2.9937 -2.6160 0.1016
H 0.4249 -4.1898 0.8117
H 0.1014 -5.3940 -0.4517
H -1.2136 -4.3536 0.1188
H -0.3791 -0.6251 -2.1255
H 2.5518 -1.3027 -2.2190
H 0.6246 0.6335 -4.9056

Harmonic vibrations (cm^-1): 40, 54, 64, 76, 80, 97, 120, 123, 129, 156, 168, 170, 176, 194, 194, 208, 234, 240, 244, 252, 263, 288, 295, 301, 351, 357, 364, 378, 388, 406, 452, 480, 494, 508, 514, 559, 586, 632, 645, 668, 739, 745, 771, 792, 825, 836, 844, 863, 869, 897, 903, 919, 936, 941, 971, 981, 990, 1001, 1018, 1032, 1061, 1083, 1085, 1095, 1108, 1119, 1129, 1145, 1158, 1181, 1185, 1195, 1199, 1218, 1242, 1252, 1263, 1270, 1290, 1310, 1312, 1314, 1331, 1338, 1345, 1348, 1356, 1363, 1374, 1384, 1397, 1398, 1418, 1426, 1436, 1475, 1480, 1485, 1490, 1497, 1499, 1501, 1505, 1508, 1533, 1661, 1694, 1767, 2958, 2973, 3005, 3032, 3034, 3042, 3046, 3047, 3066, 3077, 3082, 3096, 3104, 3140, 3147, 3151, 3182, 3242, 3482, 3492, 3497, 3580, 3825, 3848
Zero-point energy: 1024 kJ/mol
Entropy at 298.15 K (vibrations below 60 cm^-1 counted as 60): 658.6 J/(mol K)
Rotational constants (GHz): 0.325, 0.219, 0.176

COC(=O)[C@@H]1[C@@H]2CC[C@H](N)N[C@@H]2C[C@](NO)(SC)[C@H]1/C=N/O, C13H24N4O4S:

46
COC(=O)[C@@H]1[C@@H]2CC[C@H](N)N[C@@H]2C[C@](NO)(SC)[C@H]1/C=N/O C13H24N4O4S
C 4.1404 -1.7041 1.8238
O 3.0368 -0.8008 1.6904
C 2.4849 -0.7814 0.4638
O 2.8862 -1.4486 -0.4540
C 1.2770 0.1264 0.4318
C 0.0884 -0.6348 1.0512
C -0.1491 -2.0096 0.4059
C -1.5877 -2.5038 0.6122
C -2.2307 -1.8669 1.8272
N -3.5250 -2.4652 2.0795
N -2.3364 -0.4226 1.5833
C -1.1628 0.2367 0.9845
C -1.4534 0.6430 -0.4581
C -0.3069 1.4321 -1.0763
N -0.0725 2.6645 -0.3141
O -1.2754 3.4515 -0.2971
S -0.5895 1.7270 -2.8707
C -2.3333 2.1858 -2.9541
C 1.0110 0.6164 -1.0001
C 2.1897 1.4098 -1.4792
N 2.7258 1.1296 -2.5990
O 3.8052 1.9833 -2.8535
H 4.4611 -1.6230 2.8558
H 4.9421 -1.4220 1.1467
H 3.8253 -2.7195 1.5966
H 1.4853 0.9876 1.0685
H 0.3296 -0.7888 2.1059
H 0.5525 -2.7214 0.8434
H 0.0833 -1.9813 -0.6586
H -2.2104 -2.2562 -0.2511
H -1.6150 -3.5849 0.7288
H -1.6147 -2.0884 2.7089
H -3.9145 -2.1152 2.9454
H -4.1604 -2.1819 1.3423
H -2.5801 0.0407 2.4476
H -0.9642 1.1503 1.5497
H -2.3641 1.2361 -0.4734
H -1.6297 -0.2430 -1.0696
H 0.5548 3.2364 -0.8717
H -1.3968 3.6257 0.6386
H -2.9784 1.3573 -2.6736
H -2.5100 2.4254 -4.0007
H -2.5428 3.0562 -2.3419
H 0.9058 -0.2368 -1.6691
H 2.5983 2.2098 -0.8622
H 4.1202 1.6689 -3.7037

Harmonic vibrations (cm^-1): 29, 38, 54, 65, 76, 78, 91, 94, 112, 135, 158, 166, 179, 182, 188, 200, 220, 239, 249, 253, 260, 267, 289, 298, 307, 343, 356, 370, 380, 395, 410, 438, 462, 489, 522, 544, 569, 627, 648, 668, 707, 737, 743, 760, 786, 820, 849, 873, 884, 898, 933, 939, 953, 965, 975, 979, 981, 994, 1018, 1026, 1045, 1055, 1070, 1086, 1107, 1136, 1137, 1160, 1178, 1184, 1186, 1191, 1199, 1214, 1225, 1244, 1257, 1264, 1282, 1292, 1312, 1318, 1325, 1337, 1344, 1352, 1357, 1368, 1378, 1383, 1396, 1407, 1415, 1434, 1444, 1472, 1478, 1487, 1494, 1496, 1500, 1504, 1509, 1510, 1512, 1664, 1698, 1795, 2971, 3033, 3040, 3043, 3050, 3055, 3064, 3070, 3073, 3091, 3094, 3104, 3116, 3132, 3140, 3146, 3169, 3179, 3474, 3487, 3538, 3574, 3830, 3842
Zero-point energy: 1022 kJ/mol
Entropy at 298.15 K (vibrations below 60 cm^-1 counted as 60): 676.7 J/(mol K)
Rotational constants (GHz): 0.281, 0.241, 0.152